Calculated tautomers (gas phase, 298.15 K, from a machine-learned potential, ±0.6 kcal/mol)

tautomer A                         tautomer B                         ΔH (A to B) (kcal/mol)  ΔG (A to B) (kcal/mol)
CNc1ccc(C(C)(C)C=[N+]([O-])O)cc1N  CNc1ccc(C(C)(C)C[N+](=O)[O-])cc1N  -13.0                   -12.8
CC(O)=NC1CCCC1C                    CC(=O)NC1CCCC1C                    -12.3                   -12.7
C=C(O)NC1CCCC1C                    CC(=O)NC1CCCC1C                    -24.6                   -26.0
N#CC1CC(=[N+]([O-])O)CO1           N#CC1CC([N+](=O)[O-])CO1           -11.6                   -11.3
CC(=O)N=c1cc(NC(C)=O)[nH]o1        CC(=O)Nc1cc(NC(C)=O)on1            -17.7                   -18.5
CC(=O)N=c1cc(N=C(C)O)[nH]o1        CC(=O)Nc1cc(NC(C)=O)on1            -31.6                   -32.6
CC(O)=Nc1cc(N=C(C)O)on1            CC(=O)Nc1cc(NC(C)=O)on1            -13.7                   -15.5
C=C(O)N=c1cc(NC(C)=O)o[nH]1        CC(=O)Nc1cc(NC(C)=O)on1            -38.7                   -39.7